Calculated bond strengths (gas phase, 298.15 K, from a machine-learned potential, ±1.9 kJ/mol):

C#CC(C)CS:

{"bond": "C-C", "radicals_formed": "[C]#C + C[CH]CS", "bond_dissociation_enthalpy_kj_per_mol": 513}
{"bond": "C-C", "radicals_formed": "C#C[CH]CS + methyl radical, [CH3]", "bond_dissociation_enthalpy_kj_per_mol": 328}
{"bond": "C-C", "radicals_formed": "C#C[CH]C + [CH2]S", "bond_dissociation_enthalpy_kj_per_mol": 301}
{"bond": "C-S", "radicals_formed": "C#CC([CH2])C + sulfanyl radical, [SH]", "bond_dissociation_enthalpy_kj_per_mol": 319}
{"bond": "C-H", "radicals_formed": "[C]#CC(C)CS + hydrogen atom, [H]", "bond_dissociation_enthalpy_kj_per_mol": 557}
{"bond": "C-H", "radicals_formed": "C#C[C](C)CS + hydrogen atom, [H]", "bond_dissociation_enthalpy_kj_per_mol": 362}
{"bond": "C-H", "radicals_formed": "C#CC([CH2])CS + hydrogen atom, [H]", "bond_dissociation_enthalpy_kj_per_mol": 430}
{"bond": "C-H", "radicals_formed": "C#CC(C)[CH]S + hydrogen atom, [H]", "bond_dissociation_enthalpy_kj_per_mol": 396}
{"bond": "S-H", "radicals_formed": "C#CC(C)C[S] + hydrogen atom, [H]", "bond_dissociation_enthalpy_kj_per_mol": 366}

C#CC(C)CS(C)(=O)=O:

{"bond": "C-C", "radicals_formed": "[C]#C + C[CH]CS(C)(=O)=O", "bond_dissociation_enthalpy_kj_per_mol": 506}
{"bond": "C-C", "radicals_formed": "C#C[CH]CS(C)(=O)=O + methyl radical, [CH3]", "bond_dissociation_enthalpy_kj_per_mol": 322}
{"bond": "C-C", "radicals_formed": "C#C[CH]C + [CH2]S(C)(=O)=O", "bond_dissociation_enthalpy_kj_per_mol": 335}
{"bond": "C-S", "radicals_formed": "C#CC([CH2])C + C[S](=O)=O", "bond_dissociation_enthalpy_kj_per_mol": 304}
{"bond": "C-S", "radicals_formed": "C#CC(C)C[S](=O)=O + methyl radical, [CH3]", "bond_dissociation_enthalpy_kj_per_mol": 301}
{"bond": "C-H", "radicals_formed": "[C]#CC(C)CS(C)(=O)=O + hydrogen atom, [H]", "bond_dissociation_enthalpy_kj_per_mol": 558}
{"bond": "C-H", "radicals_formed": "C#C[C](C)CS(C)(=O)=O + hydrogen atom, [H]", "bond_dissociation_enthalpy_kj_per_mol": 354}
{"bond": "C-H", "radicals_formed": "C#CC([CH2])CS(C)(=O)=O + hydrogen atom, [H]", "bond_dissociation_enthalpy_kj_per_mol": 431}
{"bond": "C-H", "radicals_formed": "C#CC(C)[CH]S(C)(=O)=O + hydrogen atom, [H]", "bond_dissociation_enthalpy_kj_per_mol": 425}
{"bond": "C-H", "radicals_formed": "C#CC(C)CS([CH2])(=O)=O + hydrogen atom, [H]", "bond_dissociation_enthalpy_kj_per_mol": 437}